Bond lengths and angles, computed (gas phase, atoms numbered as in the SMILES, hydrogens last)

FC(F)(F)O[C@H]1CC[C@H](Br)CCCS1:

bond,length (Å)
F1-C2,1.341
C2-F3,1.321
C2-F4,1.333
C2-O5,1.339
O5-C6,1.449
C6-C7,1.521
C7-C8,1.534
C8-C9,1.521
C9-Br10,1.972
C9-C11,1.517
C11-C12,1.527
C12-C13,1.530
C13-S14,1.813
S14-C6,1.804

angle,value (degrees)
F1-C2-F3,108.2
F1-C2-F4,106.5
F1-C2-O5,112.0
F3-C2-F4,108.6
F3-C2-O5,108.2
F4-C2-O5,113.2
C2-O5-C6,115.8
O5-C6-C7,106.6
O5-C6-S14,110.4
C7-C6-S14,118.9
C6-C7-C8,115.9
C7-C8-C9,115.2
C8-C9-Br10,108.2
C8-C9-C11,117.2

FC(F)(F)O[C@H]1CC[C@H](/C=N\c2nnco2)C1:

bond,length (Å)
F1-C2,1.340
C2-F3,1.321
C2-F4,1.342
C2-O5,1.334
O5-C6,1.450
C6-C7,1.536
C7-C8,1.531
C8-C9,1.537
C9-C10,1.490
C10=N11,1.279
N11-C12,1.376
C12:N13,1.297
N13:N14,1.399
N14:C15,1.286
C15:O16,1.350
C9-C17,1.529
C17-C6,1.531
O16:C12,1.356

angle,value (degrees)
F1-C2-F3,108.2
F1-C2-F4,106.1
F1-C2-O5,112.6
F3-C2-F4,108.2
F3-C2-O5,108.6
F4-C2-O5,113.0
C2-O5-C6,115.6
O5-C6-C7,107.2
O5-C6-C17,110.5
C7-C6-C17,105.9
C6-C7-C8,105.9
C7-C8-C9,102.8
C8-C9-C10,112.2
C8-C9-C17,101.8